**Computed conformers of C=C(C)C[C@H](CC=O)C(=O)OC (gas phase, atoms numbered as in the SMILES, hydrogens last, ±0.1 kcal/mol)**

| conformer | shape | relative energy (kcal/mol) |
| --- | --- | --- |
| 1 | C1-C2-C4-C5 -112°; C2-C4-C5-C6 55°; C4-C5-C6-C7 166°; C5-C6-C7-O8 -12°; C4-C5-C9-O10 119° | 0.00 |
| 2 | C1-C2-C4-C5 -121°; C2-C4-C5-C6 177°; C4-C5-C6-C7 -178°; C5-C6-C7-O8 3°; C4-C5-C9-O10 -94° | 0.72 |
| 3 | C1-C2-C4-C5 -118°; C2-C4-C5-C6 49°; C4-C5-C6-C7 65°; C5-C6-C7-O8 11°; C4-C5-C9-O10 -42° | 0.84 |
| 4 | C1-C2-C4-C5 105°; C2-C4-C5-C6 -59°; C4-C5-C6-C7 85°; C5-C6-C7-O8 30°; C4-C5-C9-O10 -97° | 1.33 |
| 5 | C1-C2-C4-C5 114°; C2-C4-C5-C6 84°; C4-C5-C6-C7 72°; C5-C6-C7-O8 3°; C4-C5-C9-O10 110° | 1.64 |